# Calculated enthalpies of isomers (gas phase, 298.15 K, ±1 kJ/mol)

## C12H15ClO

isomer,enthalpy above the lowest of these (kJ/mol)
CC(C)/C=C\OCc1ccc(Cl)cc1,3
CC(C)/C=C/OCc1ccc(Cl)cc1,0

## C12H22N2O2

isomer,enthalpy above the lowest of these (kJ/mol)
O=[N+]([O-])[C@H]1CCC[C@@H]2NCCCC[C@@H]2CC1,4
O=[N+]([O-])[C@H]1CCC[C@@H]2NCCCC[C@H]2CC1,3
O=[N+]([O-])[C@H]1CCC[C@H]2NCCCC[C@@H]2CC1,0
O=[N+]([O-])[C@H]1CCC[C@H]2NCCCC[C@H]2CC1,1

## C9H15NO2

isomer,enthalpy above the lowest of these (kJ/mol)
COC[C@H]1C[C@@H]1/C=C/NC(C)=O,3
COC[C@H]1C[C@H]1/C=C\NC(C)=O,0
COC[C@H]1C[C@H]1/C=C/NC(C)=O,8

## C12H16O2

isomer,enthalpy above the lowest of these (kJ/mol)
Cc1ccc(/C=C/OCCCO)cc1,0
Cc1ccc(/C=C\OCCCO)cc1,0

## C11H15NO3S

isomer,enthalpy above the lowest of these (kJ/mol)
C#C[C@]1(O)CCC[C@H]2OCSC[C@]21C(N)=O,7
C#C[C@]1(O)CCC[C@@H]2OCSC[C@@]21C(N)=O,21
C#C[C@]1(O)CCC[C@@H]2OCSC[C@]21C(N)=O,23
C#C[C@]1(O)CCC[C@H]2OCSC[C@@]21C(N)=O,0

## C7H11FO

isomer,enthalpy above the lowest of these (kJ/mol)
CCCC(=O)/C=C/CF,0
CCCC(=O)/C=C\CF,2